# Bond lengths and angles (computed, gas phase, atoms numbered as in the SMILES, hydrogens last)

## C=C[C@H](CC(C)=O)C[C@H](C=C)C1CCC1

bond: length (Å)
C1=C2: 1.332
C2-C3: 1.500
C3-C4: 1.536
C4-C5: 1.517
C5-C6: 1.503
C5=O7: 1.212
C3-C8: 1.529
C8-C9: 1.530
C9-C10: 1.498
C10=C11: 1.332
C9-C12: 1.521
C12-C13: 1.547
C13-C14: 1.544
C14-C15: 1.544
C15-C12: 1.544

angle: value (degrees)
C1-C2-C3: 124.6
C2-C3-C4: 110.1
C2-C3-C8: 111.2
C4-C3-C8: 110.0
C3-C4-C5: 110.8
C4-C5-C6: 117.6
C4-C5-O7: 120.3
C6-C5-O7: 122.1
C3-C8-C9: 114.1
C8-C9-C10: 111.4
C8-C9-C12: 110.3
C10-C9-C12: 110.0
C9-C10-C11: 124.8
C9-C12-C13: 118.9

## O=C(/C=C/CO)c1ccc([N+](=O)[O-])cc1

bond: length (Å)
O1=C2: 1.218
C2-C3: 1.482
C3=C4: 1.335
C4-C5: 1.487
C5-O6: 1.414
C2-C7: 1.500
C7:C8: 1.395
C8:C9: 1.389
C9:C10: 1.384
C10-N11: 1.470
N11=O12: 1.222
N11-O13: 1.222
C10:C14: 1.388
C14:C15: 1.385
C15:C7: 1.397

angle: value (degrees)
O1-C2-C3: 121.9
O1-C2-C7: 119.6
C3-C2-C7: 118.5
C2-C3-C4: 119.9
C3-C4-C5: 124.3
C4-C5-O6: 109.9
C2-C7-C8: 122.4
C2-C7-C15: 117.8
C8-C7-C15: 119.7
C7-C8-C9: 120.4
C8-C9-C10: 118.4
C9-C10-N11: 118.7
C9-C10-C14: 122.6
N11-C10-C14: 118.7